Bonds broken and formed (computed, isolated molecules, 298.15 K, bond dissociation enthalpies in kcal/mol, from a machine-learned potential, ±0.5 kcal/mol)

NC(=O)c1csc(F)n1 + F → FF + NC(=O)c1cscn1; broken F-C in NC(=O)c1csc(F)n1 123.4, F-H in F 136.3; formed F-F in FF 38.3, C-H in NC(=O)c1cscn1 112.3; ΔH 259.7 - 150.6 = 109.1 kcal/mol